# Calculated conformers (gas phase, atoms numbered as in the SMILES, hydrogens last, from a machine-learned potential, ±0.1 kcal/mol)

## C=CC[C@@H](c1cc(SC)nnc1/C=N\c1ccon1)[C@@H]1CCNC1

{"conformer": "1", "shape": "C1-C2-C3-C4 111°; C2-C3-C4-C5 57°; C3-C4-C5-C6 75°; C6-C7-S8-C9 179°; N11-C12-C13-N14 55°", "delta_e_kcal_per_mol": 0.00}
{"conformer": "2", "shape": "C1-C2-C3-C4 -129°; C2-C3-C4-C5 45°; C3-C4-C5-C6 -125°; C6-C7-S8-C9 -178°; N11-C12-C13-N14 -56°", "delta_e_kcal_per_mol": 1.01}
{"conformer": "3", "shape": "C1-C2-C3-C4 2°; C2-C3-C4-C5 66°; C3-C4-C5-C6 23°; C6-C7-S8-C9 180°; N11-C12-C13-N14 53°", "delta_e_kcal_per_mol": 1.15}
{"conformer": "4", "shape": "C1-C2-C3-C4 -122°; C2-C3-C4-C5 55°; C3-C4-C5-C6 60°; C6-C7-S8-C9 -178°; N11-C12-C13-N14 -51°", "delta_e_kcal_per_mol": 1.61}

## NNc1cnnnc1S

{"conformer": "1", "shape": "H10-N1-N2-C3 -142°; N1-N2-C3-C4 14°; N7-C8-S9-H14 -8°", "delta_e_kcal_per_mol": 0.00}
{"conformer": "2", "shape": "H10-N1-N2-C3 41°; N1-N2-C3-C4 15°; N7-C8-S9-H14 -7°", "delta_e_kcal_per_mol": 0.20}
{"conformer": "3", "shape": "H10-N1-N2-C3 82°; N1-N2-C3-C4 -16°; N7-C8-S9-H14 -147°", "delta_e_kcal_per_mol": 1.93}
{"conformer": "4", "shape": "H10-N1-N2-C3 91°; N1-N2-C3-C4 140°; N7-C8-S9-H14 4°", "delta_e_kcal_per_mol": 2.71}